## Calculated isomers (isolated molecules, 298.15 K)

### C11H18N4O4 (±0.3 kcal/mol)

isomer: ΔH relative to the lowest isomer listed (kcal/mol)
CC(C)(C)[C@]1(OC(=O)Oc2nnno2)CC[C@H]1CN: 0.0
CC(C)(C)[C@]1(OC(=O)Oc2nnno2)CC[C@@H]1CN: 3.4

### C9H16N2O2 (±0.6 kcal/mol)

O=C(O)N1CN[C@H]2CCCC[C@H]2C1: 0.0
CC(=O)N[C@H]1N[C@@H]2CCC[C@@H]2CO1: 17.2
CC(=O)N[C@H]1CO[C@H]2NCCC[C@@H]12: 17.4
C1CN[C@]23OCN[C@H]2CCO[C@@H]3C1: 36.8

### C6H9ClO (±0.18 kcal/mol)

C=C(/C=C/OC)CCl: 0.0
C=C(/C=C\OC)CCl: 1.7

### C9H12N4OS (±0.7 kcal/mol)

OCCc1ncn(CSc2cc[nH]c2)n1: 0.0
Cc1[nH]c([C@H](C)n2ccnn2)c(S)c1O: 9.9
CNCSc1cncc(O[C@H](C)C#N)n1: 10.2
O=C(Nc1ccnnn1)C1CCSCC1: 12.4
N#C[C@@H]1CC[C@@H](OCc2nnsn2)CC1: 13.9
Nc1cc(O)cc(/N=N/[C@H]2NCCS2)c1: 15.6
CCc1oc(/C=C\SC)nc1N(N)C#N: 39.0
CS[C@H]1CN(C)C[C@@H](C#N)c2nnoc21: 44.1

### C13H24N2O2S (±0.3 kcal/mol)

C[C@](O)([C@H]1N[C@@H]2CS[C@@H]2N1)[C@@H]1CCCCCCO1: 0.0
C[C@](O)([C@H]1N[C@H]2SC[C@@H]2N1)[C@@H]1CCCCCCO1: 29.1
C[C@](O)([C@@H]1N[C@H]2SC[C@@H]2N1)[C@@H]1CCCCCCO1: 29.3
C[C@](O)([C@H]1N[C@@H]2CS[C@H]2N1)[C@@H]1CCCCCCO1: 29.7

### C3H7NO (±0.2 kcal/mol)

C/N=C(\C)O: 0.0
CC(=N)CO: 4.7
NCCC=O: 5.6
N[C@H]1CCO1: 19.5
CC/C=N/O: 33.3
CO[C@H]1CN1: 36.4
CC(C)N=O: 45.6
CCCN=O: 48.7

### C12H10ClN (±0.2 kcal/mol)

N#C/C(=C/c1ccc(Cl)cc1)C1CC1: 0.0
N#C/C(=C\c1ccc(Cl)cc1)C1CC1: 0.5

### C5H6BN3O5S (±0.2 kcal/mol)

COC(=O)c1nc(B(O)O/C=N\O)ns1: 0.0
COC(=O)c1nc(B(O)O/C=N/O)ns1: 1.0